Conformers, calculated (isolated molecules, atoms numbered as in the SMILES, hydrogens last, ±0.4 kJ/mol)

COCN(C)/C=C/c1ccc(OC)cc1

conformer,shape,energy above the lowest (kJ/mol)
1,C1-O2-C3-N4 67°; O2-C3-N4-C5 61°; C3-N4-C6-C7 156°; C6-C7-C8-C9 155°; C10-C11-O12-C13 180°,0.00
2,C1-O2-C3-N4 66°; O2-C3-N4-C5 60°; C3-N4-C6-C7 160°; C6-C7-C8-C9 21°; C10-C11-O12-C13 -1°,1.13
3,C1-O2-C3-N4 -178°; O2-C3-N4-C5 68°; C3-N4-C6-C7 153°; C6-C7-C8-C9 -18°; C10-C11-O12-C13 -178°,4.79
4,C1-O2-C3-N4 -179°; O2-C3-N4-C5 69°; C3-N4-C6-C7 154°; C6-C7-C8-C9 -160°; C10-C11-O12-C13 -179°,6.37

COCN(C)/C=C/c1ccco1

conformer,shape,energy above the lowest (kJ/mol)
1,C1-O2-C3-N4 66°; O2-C3-N4-C5 61°; C3-N4-C6-C7 161°; C6-C7-C8-C9 -179°,0.00
2,C1-O2-C3-N4 -179°; O2-C3-N4-C5 68°; C3-N4-C6-C7 155°; C6-C7-C8-C9 180°,5.70
3,C1-O2-C3-N4 66°; O2-C3-N4-C5 -145°; C3-N4-C6-C7 158°; C6-C7-C8-C9 -179°,10.51

COc1ccc(/C=C/N(C)CC(C)=O)cc1

conformer,shape,energy above the lowest (kJ/mol)
1,C1-O2-C3-C4 -180°; C5-C6-C7-C8 -156°; C7-C8-N9-C10 -146°; C8-N9-C11-C12 72°; N9-C11-C12-C13 31°,0.00
2,C1-O2-C3-C4 179°; C5-C6-C7-C8 18°; C7-C8-N9-C10 -5°; C8-N9-C11-C12 86°; N9-C11-C12-C13 -53°,0.65
3,C1-O2-C3-C4 179°; C5-C6-C7-C8 20°; C7-C8-N9-C10 -3°; C8-N9-C11-C12 87°; N9-C11-C12-C13 -51°,0.71
4,C1-O2-C3-C4 0°; C5-C6-C7-C8 -165°; C7-C8-N9-C10 -9°; C8-N9-C11-C12 -148°; N9-C11-C12-C13 38°,2.65
5,C1-O2-C3-C4 0°; C5-C6-C7-C8 159°; C7-C8-N9-C10 160°; C8-N9-C11-C12 66°; N9-C11-C12-C13 29°,3.22

COc1ccc(/C=C\N(C)CC(C)=O)cc1

conformer,shape,energy above the lowest (kJ/mol)
1,C1-O2-C3-C4 -1°; C5-C6-C7-C8 -34°; C7-C8-N9-C10 174°; C8-N9-C11-C12 136°; N9-C11-C12-C13 -168°,0.00
2,C1-O2-C3-C4 180°; C5-C6-C7-C8 70°; C7-C8-N9-C10 158°; C8-N9-C11-C12 64°; N9-C11-C12-C13 -166°,0.53
3,C1-O2-C3-C4 -1°; C5-C6-C7-C8 -149°; C7-C8-N9-C10 -174°; C8-N9-C11-C12 -136°; N9-C11-C12-C13 169°,0.54
4,C1-O2-C3-C4 0°; C5-C6-C7-C8 -139°; C7-C8-N9-C10 178°; C8-N9-C11-C12 58°; N9-C11-C12-C13 -165°,2.56

COc1ccc(/C=C\N(C)CCC(=O)O)cc1

conformer,shape,energy above the lowest (kJ/mol)
1,C1-O2-C3-C4 0°; C5-C6-C7-C8 -134°; C7-C8-N9-C10 12°; C8-N9-C11-C12 100°; N9-C11-C12-C13 -56°,0.00
2,C1-O2-C3-C4 -179°; C5-C6-C7-C8 -143°; C7-C8-N9-C10 -175°; C8-N9-C11-C12 45°; N9-C11-C12-C13 70°,0.52
3,C1-O2-C3-C4 0°; C5-C6-C7-C8 134°; C7-C8-N9-C10 -10°; C8-N9-C11-C12 -87°; N9-C11-C12-C13 67°,0.72
4,C1-O2-C3-C4 0°; C5-C6-C7-C8 161°; C7-C8-N9-C10 -64°; C8-N9-C11-C12 -71°; N9-C11-C12-C13 -58°,0.83
5,C1-O2-C3-C4 0°; C5-C6-C7-C8 -150°; C7-C8-N9-C10 -177°; C8-N9-C11-C12 62°; N9-C11-C12-C13 82°,2.13

COc1ccc(/C=C\N(C)CCF)cc1

conformer,shape,energy above the lowest (kJ/mol)
1,C1-O2-C3-C4 0°; C5-C6-C7-C8 -142°; C7-C8-N9-C10 179°; C8-N9-C11-C12 53°; N9-C11-C12-F13 63°,0.00
2,C1-O2-C3-C4 179°; C5-C6-C7-C8 30°; C7-C8-N9-C10 -172°; C8-N9-C11-C12 57°; N9-C11-C12-F13 65°,0.21
3,C1-O2-C3-C4 0°; C5-C6-C7-C8 152°; C7-C8-N9-C10 176°; C8-N9-C11-C12 148°; N9-C11-C12-F13 72°,0.28
4,C1-O2-C3-C4 1°; C5-C6-C7-C8 29°; C7-C8-N9-C10 -171°; C8-N9-C11-C12 59°; N9-C11-C12-F13 66°,0.41
5,C1-O2-C3-C4 -1°; C5-C6-C7-C8 -142°; C7-C8-N9-C10 18°; C8-N9-C11-C12 79°; N9-C11-C12-F13 63°,2.20